**Computed conformers (gas phase, atoms numbered as in the SMILES, hydrogens last, ±0.1 kcal/mol)**

CCS[C@@]1(CN)C[C@H](OC)[C@@](N)(OC(F)(F)F)[C@H]1C(N)=O:

conformer: shape, relative energy (kcal/mol)
1: C1-C2-S3-C4 99°; C2-S3-C4-C5 -58°; S3-C4-C5-N6 -61°; C4-C5-N6-H29 -176°; C7-C8-O9-C10 80°, 0.00
2: C1-C2-S3-C4 -69°; C2-S3-C4-C5 -40°; S3-C4-C5-N6 -56°; C4-C5-N6-H29 36°; C7-C8-O9-C10 77°, 0.92
3: C1-C2-S3-C4 -69°; C2-S3-C4-C5 -36°; S3-C4-C5-N6 -173°; C4-C5-N6-H29 66°; C7-C8-O9-C10 152°; hydrogen bond N12-H···O21 2.27 Å, 1.85
4: C1-C2-S3-C4 100°; C2-S3-C4-C5 68°; S3-C4-C5-N6 -172°; C4-C5-N6-H29 -150°; C7-C8-O9-C10 145°; hydrogen bond N20-H···N12 2.16 Å, 2.41
5: C1-C2-S3-C4 103°; C2-S3-C4-C5 -64°; S3-C4-C5-N6 -172°; C4-C5-N6-H29 178°; C7-C8-O9-C10 158°; hydrogen bond N20-H···O13 2.04 Å, 3.88

CCS[C@@]1(COC(F)(F)F)C[C@@H](C=O)C[C@@H](C(F)F)[C@@H]1OCF:

1: C1-C2-S3-C4 -69°; C2-S3-C4-C5 -153°; S3-C4-C5-O6 -172°; C4-C5-O6-C7 -179°; C5-O6-C7-F8 -58°; S3 on C4 equatorial; C5 on C4 axial; C13 on C12 equatorial; C17 on C16 equatorial; O21 on C20 equatorial, 0.00
2: C1-C2-S3-C4 117°; C2-S3-C4-C5 -64°; S3-C4-C5-O6 163°; C4-C5-O6-C7 157°; C5-O6-C7-F8 -64°; S3 on C4 axial; C5 on C4 equatorial; C13 on C12 axial; C17 on C16 axial; O21 on C20 axial, 3.38
3: C1-C2-S3-C4 177°; C2-S3-C4-C5 62°; S3-C4-C5-O6 164°; C4-C5-O6-C7 159°; C5-O6-C7-F8 56°, 3.72
4: C1-C2-S3-C4 -167°; C2-S3-C4-C5 -49°; S3-C4-C5-O6 -60°; C4-C5-O6-C7 -174°; C5-O6-C7-F8 -179°, 4.05
5: C1-C2-S3-C4 170°; C2-S3-C4-C5 44°; S3-C4-C5-O6 56°; C4-C5-O6-C7 -176°; C5-O6-C7-F8 -58°, 4.62

CCS[C@@]1(COC(F)(F)F)C[C@H](C=O)C[C@@H](C(F)F)[C@@H]1OCF:

1: C1-C2-S3-C4 175°; C2-S3-C4-C5 -86°; S3-C4-C5-O6 62°; C4-C5-O6-C7 180°; C5-O6-C7-F8 60°; S3 on C4 axial; C5 on C4 equatorial; C13 on C12 equatorial; C17 on C16 axial; O21 on C20 axial, 0.00
2: C1-C2-S3-C4 172°; C2-S3-C4-C5 59°; S3-C4-C5-O6 163°; C4-C5-O6-C7 171°; C5-O6-C7-F8 -64°; S3 on C4 axial; C5 on C4 equatorial; C13 on C12 equatorial; C17 on C16 axial; O21 on C20 axial, 2.36
3: C1-C2-S3-C4 -97°; C2-S3-C4-C5 -73°; S3-C4-C5-O6 168°; C4-C5-O6-C7 179°; C5-O6-C7-F8 59°; S3 on C4 axial; C5 on C4 equatorial; C13 on C12 equatorial; C17 on C16 axial; O21 on C20 axial, 3.38
4: C1-C2-S3-C4 -91°; C2-S3-C4-C5 -81°; S3-C4-C5-O6 62°; C4-C5-O6-C7 167°; C5-O6-C7-F8 176°; S3 on C4 axial; C5 on C4 equatorial; C13 on C12 equatorial; C17 on C16 axial; O21 on C20 axial, 4.63
5: C1-C2-S3-C4 162°; C2-S3-C4-C5 66°; S3-C4-C5-O6 -68°; C4-C5-O6-C7 -171°; C5-O6-C7-F8 -60°; S3 on C4 axial; C5 on C4 equatorial; C13 on C12 equatorial; C17 on C16 axial; O21 on C20 axial, 7.26

CCS[C@@]1(OC(F)(F)F)C[C@@H](C(=O)N(CO)c2nnns2)CS1:

1: C1-C2-S3-C4 94°; C2-S3-C4-O5 -46°; S3-C4-O5-C6 -87°; C4-O5-C6-F7 -84°; C10-C11-C12-O13 106°, 0.00
2: C1-C2-S3-C4 -179°; C2-S3-C4-O5 177°; S3-C4-O5-C6 -55°; C4-O5-C6-F7 -156°; C10-C11-C12-O13 91°, 2.18
3: C1-C2-S3-C4 -178°; C2-S3-C4-O5 -57°; S3-C4-O5-C6 171°; C4-O5-C6-F7 -69°; C10-C11-C12-O13 104°, 2.25
4: C1-C2-S3-C4 76°; C2-S3-C4-O5 57°; S3-C4-O5-C6 -120°; C4-O5-C6-F7 56°; C10-C11-C12-O13 26°, 2.68
5: C1-C2-S3-C4 -83°; C2-S3-C4-O5 66°; S3-C4-O5-C6 164°; C4-O5-C6-F7 -68°; C10-C11-C12-O13 104°, 3.39

CCS[C@@]12CCCO[C@@H]1CC[C@@H](NCc1cccc3sccc13)N2:

1: C1-C2-S3-C4 165°; C2-S3-C4-C5 58°; C11-C12-N13-C14 -168°; C12-N13-C14-C15 53°; N13-C14-C15-C16 69°; S3 on C4 axial; N24 on C4 equatorial; C10 on C9 axial; S3 on C4 equatorial; C5 on C4 axial; O8 on C9 equatorial; N13 on C12 equatorial, 0.00
2: C1-C2-S3-C4 162°; C2-S3-C4-C5 59°; C11-C12-N13-C14 -171°; C12-N13-C14-C15 52°; N13-C14-C15-C16 -105°; S3 on C4 axial; N24 on C4 equatorial; C10 on C9 axial; S3 on C4 equatorial; C5 on C4 axial; O8 on C9 equatorial; N13 on C12 equatorial, 0.04
3: C1-C2-S3-C4 159°; C2-S3-C4-C5 59°; C11-C12-N13-C14 -160°; C12-N13-C14-C15 -169°; N13-C14-C15-C16 -108°; S3 on C4 axial; N24 on C4 equatorial; C10 on C9 axial; S3 on C4 equatorial; C5 on C4 axial; O8 on C9 equatorial; N13 on C12 equatorial, 0.75
4: C1-C2-S3-C4 -175°; C2-S3-C4-C5 -99°; C11-C12-N13-C14 -166°; C12-N13-C14-C15 62°; N13-C14-C15-C16 77°; S3 on C4 axial; N24 on C4 equatorial; C10 on C9 axial; S3 on C4 equatorial; C5 on C4 axial; O8 on C9 equatorial; N13 on C12 equatorial, 2.24
5: C1-C2-S3-C4 164°; C2-S3-C4-C5 63°; C11-C12-N13-C14 175°; C12-N13-C14-C15 58°; N13-C14-C15-C16 51°, 2.87

CCS[C@@]12CCCO[C@@H]1CC[C@H](NCc1cccc3sccc13)N2:

1: C1-C2-S3-C4 -101°; C2-S3-C4-C5 58°; C11-C12-N13-C14 165°; C12-N13-C14-C15 96°; N13-C14-C15-C16 -117°; S3 on C4 axial; N24 on C4 equatorial; C10 on C9 axial; S3 on C4 equatorial; C5 on C4 axial; O8 on C9 equatorial; N13 on C12 axial, 0.00
2: C1-C2-S3-C4 -72°; C2-S3-C4-C5 88°; C11-C12-N13-C14 70°; C12-N13-C14-C15 176°; N13-C14-C15-C16 -11°, 1.66
3: C1-C2-S3-C4 -180°; C2-S3-C4-C5 -50°; C11-C12-N13-C14 90°; C12-N13-C14-C15 -60°; N13-C14-C15-C16 106°, 2.71
4: C1-C2-S3-C4 179°; C2-S3-C4-C5 -49°; C11-C12-N13-C14 -63°; C12-N13-C14-C15 -164°; N13-C14-C15-C16 113°, 3.45
5: C1-C2-S3-C4 -170°; C2-S3-C4-C5 -91°; C11-C12-N13-C14 169°; C12-N13-C14-C15 -67°; N13-C14-C15-C16 118°, 3.64